## Conformers, calculated (isolated molecules, atoms numbered as in the SMILES, hydrogens last, from a machine-learned potential, ±0.4 kJ/mol)

### C[Si](C)(C)C[C@H](N=O)c1ccc([N+](=O)[O-])cc1

conformer: shape | ΔE (kJ/mol)
1: C1-Si2-C5-C6 49°; Si2-C5-C6-N7 -180°; C5-C6-N7-O8 106°; C5-C6-C9-C10 -120°; C11-C12-N13-O14 180° | 0.0
2: C1-Si2-C5-C6 48°; Si2-C5-C6-N7 -176°; C5-C6-N7-O8 -8°; C5-C6-C9-C10 -122°; C11-C12-N13-O14 0° | 3.8
3: C1-Si2-C5-C6 -72°; Si2-C5-C6-N7 -169°; C5-C6-N7-O8 -111°; C5-C6-C9-C10 -127°; C11-C12-N13-O14 -1° | 4.5
4: C1-Si2-C5-C6 66°; Si2-C5-C6-N7 -74°; C5-C6-N7-O8 120°; C5-C6-C9-C10 58°; C11-C12-N13-O14 -1° | 8.5

### C[Si](C)(C)C[C@H](S)N=O

1: C1-Si2-C5-C6 82°; Si2-C5-C6-S7 -67°; C5-C6-S7-H22 176°; C5-C6-N8-O9 -129° | 0.0
2: C1-Si2-C5-C6 -157°; Si2-C5-C6-S7 -63°; C5-C6-S7-H22 -46°; C5-C6-N8-O9 -121° | 0.7
3: C1-Si2-C5-C6 171°; Si2-C5-C6-S7 -177°; C5-C6-S7-H22 177°; C5-C6-N8-O9 -135° | 1.4
4: C1-Si2-C5-C6 39°; Si2-C5-C6-S7 179°; C5-C6-S7-H22 -173°; C5-C6-N8-O9 136° | 4.0
5: C1-Si2-C5-C6 -71°; Si2-C5-C6-S7 56°; C5-C6-S7-H22 172°; C5-C6-N8-O9 -131° | 6.6

### C[Si](C)(C)CCN=O

1: C1-Si2-C5-C6 -180°; Si2-C5-C6-N7 -180°; C5-C6-N7-O8 0° | 0.0
2: C1-Si2-C5-C6 178°; Si2-C5-C6-N7 -177°; C5-C6-N7-O8 -111° | 0.4
3: C1-Si2-C5-C6 -160°; Si2-C5-C6-N7 -54°; C5-C6-N7-O8 -116° | 3.7
4: C1-Si2-C5-C6 53°; Si2-C5-C6-N7 72°; C5-C6-N7-O8 -123° | 5.3

### Cc1ccc([C@H](CC(F)(F)F)N=O)cc1

1: C4-C5-C6-C7 -123°; C5-C6-C7-C8 72°; C6-C7-C8-F9 174°; C5-C6-N12-O13 115° | 0.0
2: C4-C5-C6-C7 -123°; C5-C6-C7-C8 159°; C6-C7-C8-F9 56°; C5-C6-N12-O13 102° | 0.6
3: C4-C5-C6-C7 59°; C5-C6-C7-C8 70°; C6-C7-C8-F9 175°; C5-C6-N12-O13 -114° | 2.1
4: C4-C5-C6-C7 -86°; C5-C6-C7-C8 -48°; C6-C7-C8-F9 -167°; C5-C6-N12-O13 145° | 11.5
5: C4-C5-C6-C7 -156°; C5-C6-C7-C8 -92°; C6-C7-C8-F9 157°; C5-C6-N12-O13 -8° | 25.2